Geometry, calculated (isolated molecules, Å, at the energy minimum)

23
C7H13NOSi
H -1.380 -0.811 0.461
H -3.303 -0.328 -1.872
H -1.311 0.686 -2.975
H 3.372 -1.342 2.039
H -2.016 1.863 -0.907
O 1.270 0.404 0.147
C -2.346 -0.693 -1.500
C 2.556 -1.207 1.330
C -2.064 -0.158 -0.081
H -2.914 0.073 0.557
N 0.404 -2.380 2.253
H -0.020 2.135 1.472
C 2.297 0.275 1.098
H 2.838 -1.678 0.390
C 1.361 -1.876 1.845
H 0.832 2.791 -0.673
C -1.314 1.044 -0.730
H -2.286 -1.768 -1.660
H 3.216 0.738 0.731
H -0.248 -0.376 -2.029
C -1.185 0.180 -2.021
Si 0.220 1.674 0.084
H 2.021 0.755 2.040
SMILES: N#CCCO[SiH2]C1CCC1

27
C12H11NO2S
O 0.306 0.291 1.777
C 1.549 0.761 1.577
C -0.847 -0.984 -0.694
C -0.716 0.900 0.965
C -0.157 0.719 -2.789
N -0.178 -1.577 -5.435
H -0.544 1.977 0.949
C -2.045 0.600 1.585
S 3.088 -1.435 1.184
H -2.888 1.022 1.051
C 2.572 -0.084 2.281
H -3.236 -0.295 3.059
H -1.410 -0.556 3.226
C -0.264 1.213 -1.495
H 2.144 -0.560 3.159
H 0.115 1.369 -3.607
C -2.238 -0.125 2.684
C -0.614 0.369 -0.446
C -0.733 -1.490 -1.978
O 1.812 1.713 0.889
H -1.114 -1.638 0.125
H -0.055 2.254 -1.296
C -0.273 -1.155 -4.360
H 3.423 0.528 2.558
C -0.391 -0.635 -3.029
H -0.907 -2.538 -2.176
H 3.601 -0.644 0.234
SMILES: C=C[C@@H](OC(=O)CS)c1ccc(C#N)cc1

21
C9H10N2
H -2.320 -1.012 -1.316
C -1.167 -3.428 -1.244
H 2.018 -1.077 0.758
C -0.038 1.988 1.794
N 0.586 -2.232 -0.160
C -0.622 -2.205 -0.736
H -1.031 2.177 1.388
C -1.346 -1.013 -0.847
C 0.327 0.128 0.183
H -2.090 -5.329 -2.066
C 1.042 -1.067 0.291
H 1.855 1.225 1.132
N -0.880 0.145 -0.394
C 0.872 1.430 0.702
H 0.061 2.636 -0.890
H 1.442 3.370 -0.062
H 1.696 2.052 -1.212
H 0.364 2.925 2.179
H -0.136 1.289 2.624
C -1.664 -4.435 -1.685
C 1.031 2.433 -0.438
SMILES: C#Cc1cnc(C(C)C)cn1

19
C6H12O
C 0.218 1.265 -1.590
H 2.112 2.186 -2.066
H -0.147 -0.912 -1.479
C -0.746 -1.463 2.291
H -0.124 1.327 -2.625
H -2.477 -1.203 1.047
C -1.393 -1.262 0.923
C -0.907 -0.018 0.248
H 1.788 0.638 0.240
H 2.128 0.422 -2.130
H -1.194 -2.122 0.282
H -0.938 -0.609 2.940
H -1.137 -2.352 2.784
O 2.260 1.309 -0.261
C 1.742 1.286 -1.579
H -0.150 2.145 -1.060
H -1.062 0.917 0.782
C -0.307 0.021 -0.944
H 0.333 -1.574 2.196
SMILES: CC/C=C/CCO

32
C13H17NS
H 1.858 2.227 1.296
C -0.830 0.703 0.370
C 0.380 -3.703 0.028
C -1.286 -1.973 -0.163
H 0.706 -1.801 -0.939
H 0.884 3.328 -1.336
H 1.384 -4.057 -0.159
H 1.202 0.030 0.748
S -1.807 -0.368 -0.715
C -0.195 2.909 0.983
C -1.297 2.153 0.245
H -0.999 0.366 1.394
C 0.008 -2.436 -0.410
C 1.097 2.227 0.516
C 2.106 1.573 -1.559
H -3.202 -2.421 0.684
N 1.092 0.559 -1.272
C -2.203 -2.789 0.500
C -1.828 -4.061 0.918
H 3.072 1.217 -1.192
H 0.285 0.691 -1.873
C -0.535 -4.517 0.688
H 2.194 1.731 -2.632
C 0.692 0.765 0.125
H -2.543 -4.690 1.429
H 2.476 3.523 -0.599
H -0.243 -5.504 1.018
C 1.672 2.811 -0.781
H -0.330 2.777 2.059
H -0.195 3.980 0.779
H -2.292 2.307 0.659
H -1.325 2.444 -0.809
SMILES: c1ccc(S[C@@H]2CC[C@@H]3CCN[C@@H]32)cc1